**Calculated conformers (gas phase, atoms numbered as in the SMILES, hydrogens last, ±0.4 kJ/mol)**

C=C(C)[C@H](O)/C=C\C(=O)Cc1ccccc1

| conformer | shape | relative energy (kJ/mol) |
| --- | --- | --- |
| 1 | C1-C2-C4-O5 7°; C2-C4-O5-H23 168°; C2-C4-C6-C7 -161°; C6-C7-C8-O9 -25°; C7-C8-C10-C11 -65°; hydrogen bond O5-H···O9 2.02 Å | 0.0 |
| 2 | C1-C2-C4-O5 -135°; C2-C4-O5-H23 169°; C2-C4-C6-C7 -167°; C6-C7-C8-O9 -18°; C7-C8-C10-C11 -64°; hydrogen bond O5-H···O9 1.96 Å | 0.0 |
| 3 | C1-C2-C4-O5 -134°; C2-C4-O5-H23 169°; C2-C4-C6-C7 -166°; C6-C7-C8-O9 -20°; C7-C8-C10-C11 -62°; hydrogen bond O5-H···O9 1.98 Å | 0.0 |
| 4 | C1-C2-C4-O5 -135°; C2-C4-O5-H23 169°; C2-C4-C6-C7 -166°; C6-C7-C8-O9 -21°; C7-C8-C10-C11 -69°; hydrogen bond O5-H···O9 1.96 Å | 0.1 |
| 5 | C1-C2-C4-O5 6°; C2-C4-O5-H23 167°; C2-C4-C6-C7 -165°; C6-C7-C8-O9 -21°; C7-C8-C10-C11 70°; hydrogen bond O5-H···O9 1.98 Å | 0.2 |

C=C(C)[C@H](O)/C=C/C(=O)F

| conformer | shape | relative energy (kJ/mol) |
| --- | --- | --- |
| 1 | C1-C2-C4-O5 -122°; C2-C4-O5-H17 58°; C2-C4-C6-C7 120°; C6-C7-C8-O9 180° | 0.0 |
| 2 | C1-C2-C4-O5 107°; C2-C4-O5-H17 -48°; C2-C4-C6-C7 124°; C6-C7-C8-O9 179° | 4.2 |
| 3 | C1-C2-C4-O5 -133°; C2-C4-O5-H17 173°; C2-C4-C6-C7 111°; C6-C7-C8-O9 -180° | 4.3 |
| 4 | C1-C2-C4-O5 -117°; C2-C4-O5-H17 56°; C2-C4-C6-C7 -102°; C6-C7-C8-O9 179° | 6.7 |
| 5 | C1-C2-C4-O5 17°; C2-C4-O5-H17 51°; C2-C4-C6-C7 -102°; C6-C7-C8-O9 -1° | 6.7 |

C=C(C)[C@H](O)/C=C/C(=O)O

| conformer | shape | relative energy (kJ/mol) |
| --- | --- | --- |
| 1 | C1-C2-C4-O5 -118°; C2-C4-O5-H17 57°; C2-C4-C6-C7 121°; C6-C7-C8-O9 0°; C7-C8-O10-H20 180° | 0.0 |
| 2 | C1-C2-C4-O5 -120°; C2-C4-O5-H17 57°; C2-C4-C6-C7 119°; C6-C7-C8-O9 180°; C7-C8-O10-H20 -180° | 1.7 |
| 3 | C1-C2-C4-O5 -131°; C2-C4-O5-H17 179°; C2-C4-C6-C7 111°; C6-C7-C8-O9 -179°; C7-C8-O10-H20 -180° | 4.9 |
| 4 | C1-C2-C4-O5 10°; C2-C4-O5-H17 -175°; C2-C4-C6-C7 -115°; C6-C7-C8-O9 0°; C7-C8-O10-H20 180° | 5.6 |
| 5 | C1-C2-C4-O5 -2°; C2-C4-O5-H17 -59°; C2-C4-C6-C7 130°; C6-C7-C8-O9 1°; C7-C8-O10-H20 180° | 6.6 |

C=C(C)[C@H](O)/C=C\C(=O)O

| conformer | shape | relative energy (kJ/mol) |
| --- | --- | --- |
| 1 | C1-C2-C4-O5 -134°; C2-C4-O5-H17 167°; C2-C4-C6-C7 -171°; C6-C7-C8-O9 -12°; C7-C8-O10-H20 179°; hydrogen bond O5-H···O9 1.97 Å | 0.0 |
| 2 | C1-C2-C4-O5 -122°; C2-C4-O5-H17 61°; C2-C4-C6-C7 -89°; C6-C7-C8-O9 2°; C7-C8-O10-H20 180° | 3.4 |
| 3 | C1-C2-C4-O5 122°; C2-C4-O5-H17 -70°; C2-C4-C6-C7 94°; C6-C7-C8-O9 -5°; C7-C8-O10-H20 179°; hydrogen bond O5-H···O9 1.80 Å | 3.5 |
| 4 | C1-C2-C4-O5 9°; C2-C4-O5-H17 172°; C2-C4-C6-C7 -105°; C6-C7-C8-O9 7°; C7-C8-O10-H20 -180° | 3.6 |
| 5 | C1-C2-C4-O5 5°; C2-C4-O5-H17 -70°; C2-C4-C6-C7 87°; C6-C7-C8-O9 4°; C7-C8-O10-H20 180°; hydrogen bond O5-H···O9 1.79 Å | 4.7 |

C=C(C)[C@H](O)/C=C\C(=O)OC(F)(F)F

| conformer | shape | relative energy (kJ/mol) |
| --- | --- | --- |
| 1 | C1-C2-C4-O5 13°; C2-C4-O5-H21 59°; C2-C4-C6-C7 -99°; C6-C7-C8-O9 8°; C7-C8-O10-C11 179° | 0.0 |
| 2 | C1-C2-C4-O5 -120°; C2-C4-O5-H21 59°; C2-C4-C6-C7 -88°; C6-C7-C8-O9 3°; C7-C8-O10-C11 -180° | 1.4 |
| 3 | C1-C2-C4-O5 -135°; C2-C4-O5-H21 165°; C2-C4-C6-C7 -168°; C6-C7-C8-O9 -12°; C7-C8-O10-C11 179°; hydrogen bond O5-H···O9 2.05 Å | 1.7 |
| 4 | C1-C2-C4-O5 7°; C2-C4-O5-H21 164°; C2-C4-C6-C7 -165°; C6-C7-C8-O9 -15°; C7-C8-O10-C11 178°; hydrogen bond O5-H···O9 2.08 Å | 2.2 |
| 5 | C1-C2-C4-O5 10°; C2-C4-O5-H21 170°; C2-C4-C6-C7 -104°; C6-C7-C8-O9 7°; C7-C8-O10-C11 179° | 2.6 |

C=C(C)[C@H](O)/C=C/C(=O)P(C)C

| conformer | shape | relative energy (kJ/mol) |
| --- | --- | --- |
| 1 | C1-C2-C4-O5 -118°; C2-C4-O5-H19 56°; C2-C4-C6-C7 119°; C6-C7-C8-O9 10°; C7-C8-P10-C11 60° | 0.0 |
| 2 | C1-C2-C4-O5 -133°; C2-C4-O5-H19 -180°; C2-C4-C6-C7 110°; C6-C7-C8-O9 -163°; C7-C8-P10-C11 69° | 1.5 |
| 3 | C1-C2-C4-O5 17°; C2-C4-O5-H19 49°; C2-C4-C6-C7 -106°; C6-C7-C8-O9 -164°; C7-C8-P10-C11 68° | 2.0 |
| 4 | C1-C2-C4-O5 12°; C2-C4-O5-H19 -176°; C2-C4-C6-C7 -112°; C6-C7-C8-O9 166°; C7-C8-P10-C11 -69° | 2.1 |
| 5 | C1-C2-C4-O5 19°; C2-C4-O5-H19 56°; C2-C4-C6-C7 5°; C6-C7-C8-O9 162°; C7-C8-P10-C11 -69° | 6.7 |